Geometry, calculated (gas phase, Å, at the energy minimum)

28
C12H14O2
C -2.1940 1.9594 -1.7986
H -0.6483 -2.1807 4.1941
C 0.0625 -2.1784 0.8801
C 0.6920 -0.3345 -0.7008
H 2.4689 0.6890 0.0063
O 2.1537 0.4520 -3.0088
C -1.4238 1.0675 -0.9355
C 0.3515 -0.8256 0.6887
H -1.7747 0.9340 0.0824
C 0.2699 0.0287 1.7888
H 0.4864 1.0823 1.6744
C -0.3736 -1.8044 3.2189
H 1.1538 1.7777 -0.3647
C 2.2685 1.1468 -2.0277
H -0.3163 0.2131 -2.5309
C -0.2961 -2.6669 2.1302
H -1.1954 -0.9470 -1.5371
O -0.9718 2.4069 -1.2052
C 1.6423 0.8579 -0.6926
H 2.8838 2.0631 -2.0653
H 0.1269 -2.8557 0.0373
H 1.1996 -1.1484 -1.2226
H -0.1435 0.2226 3.8834
C -0.5884 -0.0389 -1.5059
H -2.1502 1.8162 -2.8712
H -3.0859 2.4386 -1.4168
C -0.0890 -0.4560 3.0436
H -0.5089 -3.7194 2.2556

Structure: O=CC[C@H](C[C@@H]1CO1)c1ccccc1

22
C9H10O2S
H -3.7596 -1.5242 -0.3884
C 2.9802 -0.9319 0.6145
H -0.8630 0.1709 1.2509
H -1.9223 1.6942 -0.3668
C -0.0201 2.4751 0.0974
C 3.0131 -1.0996 -0.7383
H 3.8426 -1.4021 -1.3540
H -0.6665 1.3385 -1.5730
C -0.8792 1.3982 -0.5052
C -0.6511 0.0470 0.1859
O 0.6289 3.2670 -0.5392
H -0.0212 2.5130 1.2035
C 1.6977 -0.5235 1.0774
H -1.3160 -2.0077 -0.0097
C -3.0402 -0.8108 0.0502
S 1.4938 -0.7594 -1.4528
O -3.4181 0.0434 0.8155
C 0.7807 -0.3885 0.0721
C -1.6067 -1.0113 -0.3577
H -1.5655 -1.0618 -1.4506
H 3.8335 -1.0923 1.2545
H 1.4588 -0.3341 2.1138

Structure: O=CCC(CC=O)c1cccs1

23
C6H11BO5
H 1.1885 0.9494 0.2435
H 0.8717 -1.5479 0.3611
C -0.3901 -0.5955 1.8103
H -1.2880 0.0197 1.8288
H 0.4081 -0.0939 2.3533
C 0.4356 0.4350 -0.3653
O -1.8296 -2.4450 2.1118
H -1.9050 -3.2829 2.5847
O -0.6143 2.7155 -1.0187
O 0.0520 -2.4206 3.3236
H -0.7934 -1.3327 -0.1681
H 0.4032 -0.2975 -2.4346
H 2.4920 0.8498 -3.2312
H 0.3143 2.9051 -1.2029
H 1.8196 -0.7575 -1.5456
H -2.6969 1.6659 -0.5617
C 1.1179 0.0729 -1.6902
C -0.6657 -1.8901 2.5155
B -0.7790 1.4390 -0.5894
C 1.9113 1.1613 -2.3468
O 1.9654 2.3129 -1.9746
O -2.0468 0.9872 -0.3647
C 0.0294 -0.8500 0.3610

Structure: O=CC[C@H](CCC(=O)O)B(O)O

24
C6H13BO4
H -2.0266 0.2327 0.7757
H -1.2856 3.1353 -0.6649
O -1.6960 -1.5649 1.0457
C 0.5087 0.3964 0.1174
H -0.1772 -2.8224 0.3974
H 1.9569 1.7338 -0.7583
H -1.7839 -3.1489 -0.2782
O -1.9630 1.1274 0.4141
C 2.0414 1.9602 1.3411
H 1.3028 2.7745 1.4510
H -1.6480 -0.8554 -1.3842
B -0.7052 1.4114 -0.0094
H 0.6496 -0.0933 -1.9757
C 0.4873 -0.6263 -1.0348
H 2.6906 0.3702 0.1130
C -0.7749 -1.4765 -1.1737
C 1.8769 1.0960 0.1261
H 0.4034 -0.1589 1.0538
H -1.8789 -2.1193 1.8051
O 2.8965 1.7982 2.1806
C -1.0918 -2.3585 0.0174
H 1.3427 -1.2983 -0.9141
H -0.6475 -2.1327 -2.0369
O -0.4780 2.6193 -0.6083

Structure: O=CC[C@H](CCCO)B(O)O

32
C12H15NO4
C -2.5821 0.0412 -2.0782
H 0.5536 2.6676 2.7465
O 0.2317 1.9003 2.2708
C 2.2918 -0.4658 -0.8477
C 3.6518 -0.1414 -0.2919
C 0.0244 -0.4913 2.3313
H -0.0899 -1.2981 3.0581
O -4.5145 1.0948 -2.7620
O 3.8512 0.4744 0.7272
C -0.9739 1.1376 -0.7007
H -0.0016 -2.0193 -1.4525
H -0.9592 -0.3300 1.8845
N -3.8611 0.0622 -2.7957
C -0.1683 -0.0016 -0.7185
C 0.4187 0.7538 3.1001
C -0.6058 -1.1220 -1.4313
O -4.1987 -0.9551 -3.3846
H 2.0180 -1.0098 1.7377
H 4.5023 -0.4992 -0.8998
H -2.8167 2.0437 -1.3724
C 1.0316 -0.9377 1.2751
C -1.8123 -1.1117 -2.1156
H -0.6546 1.9955 -0.1265
H 0.7637 -1.9421 0.9333
C 1.1347 -0.0254 0.0440
H 1.4642 0.6811 3.4140
H 2.2692 -1.5424 -1.0483
H -2.1617 -1.9694 -2.6682
H 2.2384 0.0137 -1.8311
H 1.3436 0.9857 0.3886
C -2.1847 1.1699 -1.3806
H -0.2039 0.8410 3.9941

Structure: O=CC[C@H](CCCO)c1ccc([N+](=O)[O-])cc1

27
C11H13FO2
F 3.5894 1.4840 0.8360
H -1.8544 0.1920 -2.8072
O 0.0282 0.1407 -1.1490
H -3.1301 -1.8231 1.5108
C 0.7160 1.2841 0.8755
C -2.1532 -0.2543 -1.8697
H 4.4627 0.2609 -0.4888
H 1.0111 -0.7932 0.4104
C 1.2527 1.0199 2.2563
H -4.1577 -0.6626 -2.4776
C 3.5384 0.3089 0.0830
H -0.8557 -0.9888 1.1906
C -1.2103 -0.3436 -0.8442
H 3.4994 -0.5212 0.7877
H -4.8039 -1.6785 -0.3062
H 2.3322 1.2556 -1.4058
C 1.0096 0.1626 -0.1163
C -3.8016 -1.3056 -0.4570
H -0.3669 1.3982 0.9884
H 2.4422 -0.4947 -1.5430
O 1.5158 -0.0828 2.6758
C -2.8625 -1.3858 0.5592
H 1.0966 2.2394 0.5153
C -3.4371 -0.7346 -1.6753
H 1.3648 1.9041 2.9044
C -1.5637 -0.9088 0.3792
C 2.3382 0.3271 -0.8326

Structure: O=CC[C@H](CCF)Oc1ccccc1